# Weakest bonds (calculated, isolated molecules, 298.15 K, machine-learned potential, ±0.5 kcal/mol)

molecule	weakest bond	bond dissociation enthalpy (kcal/mol)
CC(O[N+](=O)[O-])c1ccc(C(F)(F)F)cc1	N-O	42.1
2-peroxycarboxyfuran (O=C(OO)c1ccco1)	O-O	45.7
NCNC(=O)CN[N+](=O)[O-]	N-N	48.0